Reaction energies (calculated, isolated molecules, 298.15 K, machine-learned potential, ±0.7 kcal/mol)

reaction: type | reaction enthalpy (kcal/mol) | ΔG (kcal/mol)
COCC=C=Cc1ccc(C(F)(F)F)cc1 + methane, C -> CC=C=Cc1ccc(C(F)(F)F)cc1 + dimethyl ether, COC: exchange of groups with methane | 4.5 | 2.4
CC(C)C1CCSC1 + chlorine, ClCl -> CC(C)(Cl)C1CCSC1 + hydrogen chloride, Cl: chlorination of a saturated carbon | -32.9 | -31.8
Brc1nc2ccc(C3CC3)cc2[nH]1 + chlorine, ClCl -> ClC1(c2ccc3nc(Br)[nH]c3c2)CC1 + hydrogen chloride, Cl: chlorination of a saturated carbon | -28.5 | -28.0
C=CCSC[N+](=O)[O-] + chlorine, ClCl -> C=CCSC(Cl)[N+](=O)[O-] + hydrogen chloride, Cl: chlorination of a saturated carbon | -22.3 | -21.7
C=C(O)C1CC1 + methane, C -> vinyl alcohol, C=CO + methylcyclopropane, CC1CC1: exchange of groups with methane | 6.7 | 4.9
NC(=O)c1ccncc1C(N)=O + methane, C -> Cc1ccncc1C(N)=O + formamide, NC=O: exchange of groups with methane | 6.8 | 3.8